# Geometry (computed, isolated molecules, Å, at the energy minimum)

## C#CNC(N)=O, C3H4N2O

Rotational constants (GHz): 10.183, 2.463, 1.984

10
C3H4N2O
N -0.093 -0.985 -0.248
H 0.242 1.362 0.519
N 0.194 0.722 1.289
H -0.160 -1.975 -0.402
H 0.509 1.015 2.193
C -0.246 -0.126 -1.269
H -0.493 1.382 -2.941
C 0.147 -0.617 1.077
O 0.272 -1.462 1.935
C -0.371 0.685 -2.152

## C1CCC23CCCC[C@H]2COC[C@@H]3C1, C13H22O

Rotational constants (GHz): 0.983, 0.691, 0.534

36
C13H22O
C 0.039 0.624 -1.582
C 0.064 -1.421 1.733
O -1.259 -1.089 2.109
H 0.987 0.307 -2.018
H 1.904 -1.497 -1.176
H -2.490 0.489 2.327
H 0.904 2.309 0.281
H -3.280 -0.006 -2.297
H 0.171 -2.492 1.908
H 2.838 -0.667 1.607
H 2.678 1.043 -0.909
C -1.479 0.303 1.966
C -2.517 0.138 -0.285
H 3.248 1.554 0.663
C 1.790 -1.496 -0.090
H -1.038 0.234 -3.398
H -0.783 0.852 2.611
H -1.059 -1.107 -2.271
H 3.827 -0.841 0.174
C -2.445 0.457 -1.770
H 1.050 1.237 1.656
H 0.767 -0.901 2.394
C 2.537 0.894 0.164
C 0.039 0.370 -0.063
C 0.351 -1.108 0.266
H -2.532 1.538 -1.918
C -1.116 -0.017 -2.339
H -2.526 -0.945 -0.145
H -3.451 0.512 0.140
C -1.352 0.737 0.510
H -1.442 1.830 0.475
C 1.115 1.275 0.566
H 1.973 -2.523 0.236
C 2.831 -0.560 0.519
H -0.325 -1.742 -0.314
H -0.018 1.709 -1.731

## C1CC[C@]23CCCC[C@@H]2COC[C@@H]3C1, C13H22O

Rotational constants (GHz): 0.957, 0.708, 0.502

36
C13H22O
C 0.808 -1.522 -1.804
H 0.104 -1.765 0.842
C -0.103 -0.314 2.402
C 2.389 -0.644 -0.325
H 0.611 -2.387 -1.158
H 3.436 -0.341 -0.295
H 0.716 -1.851 -2.839
H 1.348 1.970 1.667
H -0.397 -1.073 3.128
H -3.538 0.243 -1.891
H -1.477 -1.038 0.913
C -0.163 -0.390 -1.525
C -0.413 -0.815 0.992
H 1.729 1.343 -0.629
H -1.679 -1.155 -2.848
H -2.775 0.565 0.413
C 0.007 0.185 -0.103
O 2.148 -1.091 -1.646
H 2.907 1.183 1.570
H -0.457 2.168 -0.764
H 0.127 0.417 -2.211
H -2.203 1.198 -2.511
C -2.327 1.185 -0.368
C -2.491 0.497 -1.721
H -0.786 1.930 0.939
C -1.611 -0.745 -1.838
H -2.878 2.127 -0.363
H 1.563 0.440 3.553
H -0.701 0.573 2.622
H 2.265 -1.483 0.369
C 1.376 0.021 2.563
H -1.968 -1.525 -1.160
C -0.859 1.453 -0.038
C 1.832 1.007 1.490
H 1.962 -0.899 2.500
C 1.500 0.533 0.072